# Electron affinities of radicals, computed (isolated molecules, 298.15 K, ±1.9 kJ/mol)

radical: anion | electron affinity (kJ/mol)
[NH]CCCC(F)(F)F: [NH-]CCCC(F)(F)F | 107.7